Conformers (calculated, gas phase, atoms numbered as in the SMILES, hydrogens last, ±0.4 kJ/mol):

**CN(c1ccc(C[C@H]2CS[C@H]3CCO[C@H]23)o1)[C@@]1(N)C[C@@H]1C=O**

{"conformer": "1", "shape": "C1-N2-C3-C4 8°; C5-C6-C7-C8 -91°; C6-C7-C8-C9 180°; C1-N2-C17-N18 72°; N2-C17-N18-H39 65°; hydrogen bond N18-H···O14 2.12 Å", "delta_e_kj_per_mol": 0.0}
{"conformer": "2", "shape": "C1-N2-C3-C4 -6°; C5-C6-C7-C8 106°; C6-C7-C8-C9 68°; C1-N2-C17-N18 -72°; N2-C17-N18-H39 63°", "delta_e_kj_per_mol": 5.3}
{"conformer": "3", "shape": "C1-N2-C3-C4 -6°; C5-C6-C7-C8 -118°; C6-C7-C8-C9 61°; C1-N2-C17-N18 -68°; N2-C17-N18-H39 177°; hydrogen bond N18-H···O22 2.26 Å", "delta_e_kj_per_mol": 5.4}
{"conformer": "4", "shape": "C1-N2-C3-C4 -4°; C5-C6-C7-C8 -116°; C6-C7-C8-C9 59°; C1-N2-C17-N18 -67°; N2-C17-N18-H39 -65°; hydrogen bond N18-H···O22 2.26 Å", "delta_e_kj_per_mol": 5.6}
{"conformer": "5", "shape": "C1-N2-C3-C4 154°; C5-C6-C7-C8 -91°; C6-C7-C8-C9 -62°; C1-N2-C17-N18 -67°; N2-C17-N18-H39 -53°", "delta_e_kj_per_mol": 9.2}

**CN(c1ccc(CCCn2cccn2)nc1)c1nn[nH]n1**

{"conformer": "1", "shape": "C1-N2-C3-C4 -156°; C5-C6-C7-C8 -128°; C6-C7-C8-C9 57°; C7-C8-C9-N10 54°; C8-C9-N10-C11 -117°", "delta_e_kj_per_mol": 0.0}
{"conformer": "2", "shape": "C1-N2-C3-C4 -160°; C5-C6-C7-C8 89°; C6-C7-C8-C9 67°; C7-C8-C9-N10 65°; C8-C9-N10-C11 -98°", "delta_e_kj_per_mol": 1.4}
{"conformer": "3", "shape": "C1-N2-C3-C4 156°; C5-C6-C7-C8 -109°; C6-C7-C8-C9 67°; C7-C8-C9-N10 65°; C8-C9-N10-C11 82°", "delta_e_kj_per_mol": 1.9}
{"conformer": "4", "shape": "C1-N2-C3-C4 -25°; C5-C6-C7-C8 -137°; C6-C7-C8-C9 57°; C7-C8-C9-N10 53°; C8-C9-N10-C11 -113°", "delta_e_kj_per_mol": 2.1}
{"conformer": "5", "shape": "C1-N2-C3-C4 -155°; C5-C6-C7-C8 -57°; C6-C7-C8-C9 -60°; C7-C8-C9-N10 76°; C8-C9-N10-C11 -116°", "delta_e_kj_per_mol": 3.3}

**CN(c1ccc(CO)c(F)c1C(C)(C)C)[C@H](CCO)[C@H]1CSCO1**

{"conformer": "1", "shape": "C1-N2-C3-C4 -82°; C5-C6-C7-O8 -113°; C6-C7-O8-H32 -67°; C9-C11-C12-C13 -61°; C1-N2-C16-C17 -53°; hydrogen bond O19-H···O24 2.03 Å", "delta_e_kj_per_mol": 0.0}
{"conformer": "2", "shape": "C1-N2-C3-C4 -86°; C5-C6-C7-O8 -2°; C6-C7-O8-H32 179°; C9-C11-C12-C13 -58°; C1-N2-C16-C17 -56°", "delta_e_kj_per_mol": 8.1}
{"conformer": "3", "shape": "C1-N2-C3-C4 -63°; C5-C6-C7-O8 -112°; C6-C7-O8-H32 -67°; C9-C11-C12-C13 7°; C1-N2-C16-C17 -60°", "delta_e_kj_per_mol": 9.9}
{"conformer": "4", "shape": "C1-N2-C3-C4 -89°; C5-C6-C7-O8 -11°; C6-C7-O8-H32 -71°; C9-C11-C12-C13 -58°; C1-N2-C16-C17 -55°; hydrogen bond O19-H···O24 2.07 Å", "delta_e_kj_per_mol": 12.0}
{"conformer": "5", "shape": "C1-N2-C3-C4 -81°; C5-C6-C7-O8 0°; C6-C7-O8-H32 -180°; C9-C11-C12-C13 -61°; C1-N2-C16-C17 -53°", "delta_e_kj_per_mol": 12.1}

**CN(c1ccc(CO)c(F)c1C(C)(C)C)[C@H](CCO)[C@@H]1CSCO1**

{"conformer": "1", "shape": "C1-N2-C3-C4 -31°; C5-C6-C7-O8 -114°; C6-C7-O8-H32 -67°; C9-C11-C12-C13 -67°; C1-N2-C16-C17 70°", "delta_e_kj_per_mol": 0.0}
{"conformer": "2", "shape": "C1-N2-C3-C4 -75°; C5-C6-C7-O8 -10°; C6-C7-O8-H32 -72°; C9-C11-C12-C13 -60°; C1-N2-C16-C17 -51°; hydrogen bond O19-H···O24 1.91 Å", "delta_e_kj_per_mol": 11.5}
{"conformer": "3", "shape": "C1-N2-C3-C4 -69°; C5-C6-C7-O8 12°; C6-C7-O8-H32 72°; C9-C11-C12-C13 176°; C1-N2-C16-C17 -50°", "delta_e_kj_per_mol": 12.5}
{"conformer": "4", "shape": "C1-N2-C3-C4 -92°; C5-C6-C7-O8 11°; C6-C7-O8-H32 67°; C9-C11-C12-C13 -176°; C1-N2-C16-C17 178°", "delta_e_kj_per_mol": 17.9}
{"conformer": "5", "shape": "C1-N2-C3-C4 -107°; C5-C6-C7-O8 -113°; C6-C7-O8-H32 -66°; C9-C11-C12-C13 -168°; C1-N2-C16-C17 30°", "delta_e_kj_per_mol": 22.2}